## Acidities, calculated (gas phase, 298.15 K, ±2 kJ/mol)

### CCc1cccc(S)c1CO

| ion formed | atom | deprotonation enthalpy (kJ/mol) |
| --- | --- | --- |
| CCc1cccc([S-])c1CO | S | 1383 |

### CN(C)CC(=O)CCO

| ion formed | atom | deprotonation enthalpy (kJ/mol) |
| --- | --- | --- |
| CN(C)[CH-]C(=O)CCO | C | 1481 |
| CN(C)CC(=O)[CH-]CO | C | 1489 |
| CN(C)CC(=O)CC[O-] | O | 1534 |

### O=C(O)c1nc(F)co1

| ion formed | atom | deprotonation enthalpy (kJ/mol) |
| --- | --- | --- |
| O=C([O-])c1nc(F)co1 | O | 1383 |

### CS(=O)(=O)OCC=CCCO

| ion formed | atom | deprotonation enthalpy (kJ/mol) |
| --- | --- | --- |
| [CH2-]S(=O)(=O)OCC=CCCO | C | 1497 |
| CS(=O)(=O)OCC=CCC[O-] | O | 1499 |

### NC(=O)C1CCN(C(=O)O)C1

| ion formed | atom | deprotonation enthalpy (kJ/mol) |
| --- | --- | --- |
| NC(=O)C1CCN(C(=O)[O-])C1 | O | 1411 |
| [NH-]C(=O)C1CCN(C(=O)O)C1 | N | 1466 |
| NC(=O)[C-]1CCN(C(=O)O)C1 | C | 1527 |

### CC(=O)NC1CC(C#N)CCC1=O

| ion formed | atom | deprotonation enthalpy (kJ/mol) |
| --- | --- | --- |
| CC(=O)[N-]C1CC(C#N)CCC1=O | N | 1442 |
| CC(=O)N[C-]1CC(C#N)CCC1=O | C | 1448 |
| CC(=O)NC1CC(C#N)C[CH-]C1=O | C | 1456 |
| CC(=O)NC1C[C-](C#N)CCC1=O | C | 1508 |
| [CH2-]C(=O)NC1CC(C#N)CCC1=O | C | 1539 |

### C=CCNC=Cc1ccc(OC)cc1

| ion formed | atom | deprotonation enthalpy (kJ/mol) |
| --- | --- | --- |
| C=CC[N-]C=Cc1ccc(OC)cc1 | N | 1493 |